Calculated positions (Å), relaxed molecules. Atoms in no particular order

atom	x (Å)	y (Å)	z (Å)
O1	-2.567	2.991	-0.212
H2	2.848	-2.693	1.655
H3	0.311	0.400	-2.303
H4	-2.622	3.762	-0.791
H5	1.895	-2.940	0.217
C6	0.047	0.408	-0.066
C7	0.238	-1.048	0.410
H8	-1.342	1.320	1.300
C9	-1.466	2.314	-0.575
O10	-0.738	2.674	-1.465
N11	0.176	-0.100	-1.439
N12	2.049	-2.464	1.091
O13	1.633	-0.574	2.287
C14	1.383	-1.318	1.358
O15	0.846	-2.356	-1.674
H16	0.878	1.047	0.225
C17	-1.275	1.067	0.242
H18	-0.669	-1.508	0.800
C19	0.479	-1.375	-1.074
H20	-2.104	0.392	0.016

Bonds of each atom but hydrogen, with their lengths:
O1: H4 0.966, C9 1.342
C6: C7 1.544, N11 1.470, H16 1.088, C17 1.509
C7: C6 1.544, C14 1.511, H18 1.089, C19 1.539
C9: O1 1.342, O10 1.205, C17 1.503
O10: C9 1.205
N11: H3 1.007, C6 1.470, C19 1.360
N12: H2 1.004, H5 1.007, C14 1.352
O13: C14 1.216
C14: C7 1.511, N12 1.352, O13 1.216
O15: C19 1.207
C17: C6 1.509, H8 1.090, C9 1.503, H20 1.093
C19: C7 1.539, N11 1.360, O15 1.207

Double bonds: C9=O10, O13=C14, O15=C19

SMILES: NC(=O)[C@@H]1C(=O)N[C@H]1CC(=O)O

Atoms in the order of the SMILES: N12, C14, O13, C7, C19, O15, N11, C6, C17, C9, O10, O1


atom	x (Å)	y (Å)	z (Å)
C1	-0.827	-2.829	-1.363
C2	-0.518	-0.683	0.380
C3	0.811	1.357	0.849
H4	0.894	-3.676	-0.410
H5	-1.247	1.077	1.361
C6	-0.330	0.492	1.314
N7	0.804	2.298	-0.008
H8	-2.528	-1.785	-2.137
H9	-2.256	0.126	-0.589
H10	-0.474	2.122	-1.627
C11	-1.556	-0.700	-0.549
C12	2.178	1.047	1.433
H13	2.715	2.414	0.322
C14	-1.719	-1.769	-1.423
O15	2.354	0.178	2.246
C16	0.365	-1.763	0.423
C17	0.215	-2.837	-0.445
C18	-0.413	2.681	-0.693
H19	-1.318	2.489	-0.117
H20	-0.360	3.738	-0.937
Cl21	-1.021	-4.166	-2.445
H22	1.172	-1.761	1.143
O23	3.152	1.816	0.960
H24	-0.093	0.135	2.314

Bonds of each atom but hydrogen, with their lengths:
C1: C14 1.387, C17 1.389, Cl21 1.731
C2: C6 1.513, C11 1.393, C16 1.396
C3: C6 1.505, N7 1.273, C12 1.519
C6: C2 1.513, C3 1.505, H5 1.089, H24 1.088
N7: C3 1.273, C18 1.448
C11: C2 1.393, H9 1.083, C14 1.390
C12: C3 1.519, O15 1.203, O23 1.328
C14: C1 1.387, H8 1.079, C11 1.390
O15: C12 1.203
C16: C2 1.396, C17 1.389, H22 1.082
C17: C1 1.389, H4 1.080, C16 1.389
C18: N7 1.448, H10 1.090, H19 1.090, H20 1.086
Cl21: C1 1.731
O23: C12 1.328, H13 0.978

Double bonds: C3=N7, C12=O15
Aromatic bonds: C1:C14, C1:C17, C2:C11, C2:C16, C11:C14, C16:C17

SMILES: C/N=C(\Cc1ccc(Cl)cc1)C(=O)O

Atoms in the order of the SMILES: C18, N7, C3, C6, C2, C11, C14, C1, Cl21, C17, C16, C12, O15, O23


atom	x (Å)	y (Å)	z (Å)
H1	-0.705	4.109	-0.727
O2	0.076	0.740	2.568
H3	0.284	2.466	-2.195
O4	1.801	1.251	1.217
C5	-0.245	-1.114	0.247
F6	-0.599	-3.794	-1.825
H7	-0.946	2.869	0.617
C8	-0.061	2.202	-1.207
H9	1.155	-3.742	-0.901
C10	0.681	0.862	1.369
H11	0.465	-1.360	-1.718
H12	0.727	0.994	3.236
F13	-0.378	-3.819	0.352
H14	-0.563	-1.595	1.161
H15	-1.268	0.730	0.505
C16	-0.607	3.093	-0.381
C17	-0.259	0.386	0.261
O18	0.147	0.875	-0.983
C19	0.154	-3.322	-0.793
C20	0.139	-1.832	-0.803

Bonds of each atom but hydrogen, with their lengths:
O2: C10 1.349, H12 0.967
O4: C10 1.195
C5: H14 1.081, C17 1.500, C20 1.329
F6: C19 1.362
C8: H3 1.079, C16 1.332, O18 1.362
C10: O2 1.349, O4 1.195, C17 1.529
F13: C19 1.357
C16: H1 1.078, H7 1.078, C8 1.332
C17: C5 1.500, C10 1.529, H15 1.094, O18 1.397
O18: C8 1.362, C17 1.397
C19: F6 1.362, H9 1.091, F13 1.357, C20 1.490
C20: C5 1.329, H11 1.080, C19 1.490

Double bonds: O4=C10, C5=C20, C8=C16

SMILES: C=CO[C@@H](/C=C/C(F)F)C(=O)O

Atoms in the order of the SMILES: C16, C8, O18, C17, C5, C20, C19, F6, F13, C10, O4, O2